**Geometry of O=C(O)N([SiH3])C1CC1, C4H9NO2Si (calculated, gas phase, Å, at the energy minimum)**

Rotational constants (GHz): 2.197, 1.666, 1.011

17
O=C(O)N([SiH3])C1CC1 C4H9NO2Si
H 0.4778 -3.0168 -1.1103
H -0.0279 -1.0684 1.9072
C -0.9468 -0.6004 1.5908
C 0.7459 -1.1909 -1.0378
H -0.0378 1.4163 1.7062
C -0.9512 0.8960 1.4617
H -1.8571 -0.0207 -0.3350
H 2.5293 1.3921 -0.6520
H -1.8509 -1.0993 1.9022
H -1.8585 1.4357 1.6833
O 1.7445 -1.2504 -1.7288
Si 1.1473 1.3865 -1.1518
O 0.0239 -2.2747 -0.6954
H 1.1209 1.4354 -2.6199
N 0.2660 -0.0143 -0.5520
C -0.9393 0.0338 0.2347
H 0.4140 2.5404 -0.6030